**Calculated isomers (gas phase, 298.15 K, machine-learned potential, ±2 kJ/mol)**

**C16H23F3N2O3**

isomer: enthalpy above the lowest of these (kJ/mol)
CC(=O)N(C(F)(F)F)[C@@]1(C(=O)NC2CC2)C[C@@H]2CCCOC[C@H]2C1: 0
CC(=O)N(C(F)(F)F)[C@@]1(C(=O)NC2CC2)C[C@H]2CCCOC[C@@H]2C1: 6
CC(=O)N(C(F)(F)F)[C@@]1(C(=O)NC2CC2)C[C@H]2CCCOC[C@H]2C1: 7
CC(=O)N(C(F)(F)F)[C@]1(C(=O)NC2CC2)C[C@H]2CCCOC[C@H]2C1: 19

**C6H9NO5S**

CS(=O)(=O)N1C[C@@H](C(=O)O)CC1=O: 0
CO[C@@H]1C(=O)NC(=O)[C@H]1S(C)(=O)=O: 68
CC(=O)OCC(=O)/N=C/S(C)(=O)=O: 142
CS(=O)(=O)C/C=C/C(=O)C[N+](=O)[O-]: 422

**C9H11NO2S**

O=C(NCS)c1cccc(CO)c1: 0
NCCC(=O)C(=O)Cc1cccs1: 82

**C6H9FS**

FC[C@@H]1CCC=C1S: 0
FC/C=C/[C@@H]1C[C@@H]1S: 105
C#CC[C@@H](F)CSC: 125
C#CCCSCCF: 143